Computed bond dissociation enthalpy by substituent (isolated molecules, 298.15 K, ±2 kJ/mol):

substituent: molecule, product, bond dissociation enthalpy (kJ/mol)
dimethylphosphino: CP(C)CN(C=O)CCC(=O)O, CP(C)C[N]CCC(=O)O + [CH]=O, 389
H: CN(C=O)CCC(=O)O, C[N]CCC(=O)O + [CH]=O, 395
silyl: O=CN(C[SiH3])CCC(=O)O, [CH]=O + O=C(O)CC[N]C[SiH3], 376
chloro: O=CN(CCl)CCC(=O)O, [CH]=O + O=C(O)CC[N]CCl, 400
methoxycarbonyl: COC(=O)CN(C=O)CCC(=O)O, COC(=O)C[N]CCC(=O)O + [CH]=O, 408
difluoromethyl: O=CN(CCC(=O)O)CC(F)F, [CH]=O + O=C(O)CC[N]CC(F)F, 393
4-chlorophenyl: O=CN(CCC(=O)O)Cc1ccc(Cl)cc1, [CH]=O + O=C(O)CC[N]Cc1ccc(Cl)cc1, 402
trifluoromethyl: O=CN(CCC(=O)O)CC(F)(F)F, [CH]=O + O=C(O)CC[N]CC(F)(F)F, 388
tert-butyl: CC(C)(C)CN(C=O)CCC(=O)O, CC(C)(C)C[N]CCC(=O)O + [CH]=O, 391